Calculated conformers (gas phase, atoms numbered as in the SMILES, hydrogens last, ±0.1 kcal/mol)

c1ccc(CNc2cccc(C3CC3)c2)cc1

conformer: shape | ΔE (kcal/mol)
1: C3-C4-C5-N6 -63°; C4-C5-N6-C7 -175°; C5-N6-C7-C8 165°; C10-C11-C12-C13 -146° | 0.00
2: C3-C4-C5-N6 -107°; C4-C5-N6-C7 173°; C5-N6-C7-C8 20°; C10-C11-C12-C13 -35° | 0.05
3: C3-C4-C5-N6 107°; C4-C5-N6-C7 -173°; C5-N6-C7-C8 162°; C10-C11-C12-C13 35° | 0.11
4: C3-C4-C5-N6 -113°; C4-C5-N6-C7 171°; C5-N6-C7-C8 19°; C10-C11-C12-C13 144° | 0.14
5: C3-C4-C5-N6 -157°; C4-C5-N6-C7 78°; C5-N6-C7-C8 164°; C10-C11-C12-C13 83° | 0.24

BrCOc1cccc(-c2ccccc2)c1

1: Br1-C2-O3-C4 -77°; C2-O3-C4-C5 -176°; C7-C8-C9-C10 -141° | 0.00
2: Br1-C2-O3-C4 79°; C2-O3-C4-C5 -6°; C7-C8-C9-C10 -142° | 0.40
3: Br1-C2-O3-C4 179°; C2-O3-C4-C5 -179°; C7-C8-C9-C10 -39° | 3.89
4: Br1-C2-O3-C4 176°; C2-O3-C4-C5 3°; C7-C8-C9-C10 -38° | 3.97

Brc1cccc(OCCc2ccccc2)c1

1: C5-C6-O7-C8 180°; C6-O7-C8-C9 180°; O7-C8-C9-C10 -179°; C8-C9-C10-C11 88° | 0.00
2: C5-C6-O7-C8 0°; C6-O7-C8-C9 179°; O7-C8-C9-C10 -179°; C8-C9-C10-C11 87° | 0.15
3: C5-C6-O7-C8 0°; C6-O7-C8-C9 -179°; O7-C8-C9-C10 -180°; C8-C9-C10-C11 -90° | 0.17
4: C5-C6-O7-C8 -177°; C6-O7-C8-C9 -179°; O7-C8-C9-C10 70°; C8-C9-C10-C11 98° | 0.42
5: C5-C6-O7-C8 -178°; C6-O7-C8-C9 79°; O7-C8-C9-C10 180°; C8-C9-C10-C11 95° | 0.72

C#CCOc1cccc(-c2ccccc2)c1

1: C2-C3-O4-C5 -72°; C3-O4-C5-C6 -178°; C8-C9-C10-C11 38° | 0.00
2: C2-C3-O4-C5 -72°; C3-O4-C5-C6 -179°; C8-C9-C10-C11 -40° | 0.28
3: C2-C3-O4-C5 -74°; C3-O4-C5-C6 3°; C8-C9-C10-C11 -38° | 0.35
4: C2-C3-O4-C5 73°; C3-O4-C5-C6 -1°; C8-C9-C10-C11 142° | 0.39
5: C2-C3-O4-C5 -73°; C3-O4-C5-C6 3°; C8-C9-C10-C11 -141° | 0.40